Computed proton affinities (gas phase, 298.15 K, from a machine-learned potential, ±1.9 kJ/mol)

ClCC1=NOCC1

ion formed       atom  proton affinity (kJ/mol)
ClCC1=[NH+]OCC1  N     863.6
ClCC1=N[OH+]CC1  O     780.3

NC(=O)CC(N)CS

ion formed          atom  proton affinity (kJ/mol)
NC(=O)CC([NH3+])CS  N     961.7
NC(=O)CC(N)C[SH2+]  S     827.7

CCCCCOOC

ion formed    atom  proton affinity (kJ/mol)
CCCCC[OH+]OC  O     790.5
CCCCCO[OH+]C  O     770.3

N#CC1CC(F)C(=O)O1

ion formed             atom  proton affinity (kJ/mol)
N#CC1CC(F)C(=[OH+])O1  O     759.3
[NH+]#CC1CC(F)C(=O)O1  N     751.9